Calculated isomers (isolated molecules, 298.15 K):

C9H14O (±0.8 kJ/mol)

{"isomer": "C=C[C@@H]1CC[C@H]2CO[C@H]2C1", "delta_h_relative_to_the_lowest_isomer_listed_kj_per_mol": 0}
{"isomer": "C=C[C@@H]1CC[C@@H]2CO[C@@H]2C1", "delta_h_relative_to_the_lowest_isomer_listed_kj_per_mol": 5}
{"isomer": "C=C[C@@H]1CC[C@H]2CO[C@@H]2C1", "delta_h_relative_to_the_lowest_isomer_listed_kj_per_mol": 40}
{"isomer": "C=C[C@@H]1CC[C@@H]2CO[C@H]2C1", "delta_h_relative_to_the_lowest_isomer_listed_kj_per_mol": 47}

C5H7BrO (±1.4 kJ/mol)

{"isomer": "O=C[C@@H]1CC[C@H]1Br", "delta_h_relative_to_the_lowest_isomer_listed_kj_per_mol": 0}
{"isomer": "O/C(=C\\Br)C1CC1", "delta_h_relative_to_the_lowest_isomer_listed_kj_per_mol": 33}
{"isomer": "O[C@@H]1C[C@@H]1/C=C\\Br", "delta_h_relative_to_the_lowest_isomer_listed_kj_per_mol": 66}
{"isomer": "OCCC1=C[C@@H]1Br", "delta_h_relative_to_the_lowest_isomer_listed_kj_per_mol": 132}
{"isomer": "CO[C@@H]1[C@H]2[C@@H](Br)[C@@H]12", "delta_h_relative_to_the_lowest_isomer_listed_kj_per_mol": 169}
{"isomer": "OCC[C@@H]1C=C1Br", "delta_h_relative_to_the_lowest_isomer_listed_kj_per_mol": 176}

C8H6F2N6O3 (±1.2 kJ/mol)

{"isomer": "O=C(Nc1noc(C(F)(F)/C=N/O)n1)c1c[nH]cn1", "delta_h_relative_to_the_lowest_isomer_listed_kj_per_mol": 0}
{"isomer": "O=C(Nc1noc(C(F)(F)/C=N\\O)n1)c1c[nH]cn1", "delta_h_relative_to_the_lowest_isomer_listed_kj_per_mol": 7}

C6H8BN3O4S (±3 kJ/mol)

{"isomer": "CS(=O)(=O)Cc1c(B(O)O)cnn1C#N", "delta_h_relative_to_the_lowest_isomer_listed_kj_per_mol": 0}
{"isomer": "C=C(CO)OB(OC(C)=O)c1nnsn1", "delta_h_relative_to_the_lowest_isomer_listed_kj_per_mol": 63}

C4H7NOS (±0.7 kJ/mol)

{"isomer": "C=CC/C(S)=N/O", "delta_h_relative_to_the_lowest_isomer_listed_kj_per_mol": 0}
{"isomer": "C=CC/C(S)=N\\O", "delta_h_relative_to_the_lowest_isomer_listed_kj_per_mol": 14}

C12H12F3N (±1.1 kJ/mol)

{"isomer": "N/C=C(/c1ccc(C(F)(F)F)cc1)C1CC1", "delta_h_relative_to_the_lowest_isomer_listed_kj_per_mol": 0}
{"isomer": "N/C=C(\\c1ccc(C(F)(F)F)cc1)C1CC1", "delta_h_relative_to_the_lowest_isomer_listed_kj_per_mol": 7}

C16H18N4O3 (±1.4 kJ/mol)

{"isomer": "O=C(Nc1ccccc1)[C@@H]1C[C@H](O)CO[C@@H]1/C=N/c1cn[nH]c1", "delta_h_relative_to_the_lowest_isomer_listed_kj_per_mol": 0}
{"isomer": "O=C(Nc1ccccc1)[C@@H]1C[C@@H](O)CO[C@@H]1/C=N/c1cn[nH]c1", "delta_h_relative_to_the_lowest_isomer_listed_kj_per_mol": 11}
{"isomer": "O=C(Nc1ccccc1)[C@@H]1C[C@@H](O)CO[C@@H]1/C=N\\c1cn[nH]c1", "delta_h_relative_to_the_lowest_isomer_listed_kj_per_mol": 37}

C3H9FNP (±1.2 kJ/mol)

{"isomer": "NCC[P@@H]CF", "delta_h_relative_to_the_lowest_isomer_listed_kj_per_mol": 0}
{"isomer": "CN(C)[P@@H]CF", "delta_h_relative_to_the_lowest_isomer_listed_kj_per_mol": 11}